**Conformers (calculated, gas phase, atoms numbered as in the SMILES, hydrogens last, machine-learned potential, ±0.004 eV)**

**O=C[C@@H]1CC[C@@H](CC(=O)O)CC1**

conformer: shape, ΔE (eV)
- 1: O1-C2-C3-C4 1°; C5-C6-C7-C8 -169°; C6-C7-C8-O9 13°; C7-C8-O10-H22 -178°; C2 on C3 equatorial; C7 on C6 equatorial, 0.000
- 2: O1-C2-C3-C4 -123°; C5-C6-C7-C8 -69°; C6-C7-C8-O9 -16°; C7-C8-O10-H22 178°; C2 on C3 equatorial; C7 on C6 equatorial, 0.017
- 3: O1-C2-C3-C4 122°; C5-C6-C7-C8 -179°; C6-C7-C8-O9 -116°; C7-C8-O10-H22 -180°; C2 on C3 equatorial; C7 on C6 equatorial, 0.027
- 4: O1-C2-C3-C4 2°; C5-C6-C7-C8 66°; C6-C7-C8-O9 -79°; C7-C8-O10-H22 -179°; C2 on C3 equatorial; C7 on C6 equatorial, 0.063
- 5: O1-C2-C3-C4 -121°; C5-C6-C7-C8 68°; C6-C7-C8-O9 -75°; C7-C8-O10-H22 -179°; C2 on C3 equatorial; C7 on C6 equatorial, 0.083

**O=C[C@@H]1CC[C@H](CCl)CC1**

- 1: O1-C2-C3-C4 -6°; C5-C6-C7-Cl8 173°; C2 on C3 axial; C7 on C6 equatorial, 0.000
- 2: O1-C2-C3-C4 -6°; C5-C6-C7-Cl8 65°; C2 on C3 axial; C7 on C6 equatorial, 0.015
- 3: O1-C2-C3-C4 -11°; C5-C6-C7-Cl8 -64°; C2 on C3 axial; C7 on C6 equatorial, 0.033
- 4: O1-C2-C3-C4 2°; C5-C6-C7-Cl8 174°; C2 on C3 equatorial; C7 on C6 axial, 0.059
- 5: O1-C2-C3-C4 -124°; C5-C6-C7-Cl8 64°; C2 on C3 equatorial; C7 on C6 axial, 0.088

**O=C[C@@H]1CC[C@@H](CCl)CC1**

- 1: O1-C2-C3-C4 1°; C5-C6-C7-Cl8 -174°; C2 on C3 equatorial; C7 on C6 equatorial, 0.000
- 2: O1-C2-C3-C4 123°; C5-C6-C7-Cl8 63°; C2 on C3 equatorial; C7 on C6 equatorial, 0.009
- 3: O1-C2-C3-C4 120°; C5-C6-C7-Cl8 67°, 0.234
- 4: O1-C2-C3-C4 121°; C5-C6-C7-Cl8 -67°, 0.237
- 5: O1-C2-C3-C4 -16°; C5-C6-C7-Cl8 -60°, 0.278

**O=C[C@@H]1CC[C@H](CF)CC1**

- 1: O1-C2-C3-C4 -5°; C5-C6-C7-F8 176°; C2 on C3 axial; C7 on C6 equatorial, 0.000
- 2: O1-C2-C3-C4 138°; C5-C6-C7-F8 -61°; C2 on C3 axial; C7 on C6 equatorial, 0.031
- 3: O1-C2-C3-C4 -112°; C5-C6-C7-F8 176°; C2 on C3 equatorial; C7 on C6 axial, 0.091
- 4: O1-C2-C3-C4 127°; C5-C6-C7-F8 -63°; C2 on C3 equatorial; C7 on C6 axial, 0.112
- 5: O1-C2-C3-C4 -118°; C5-C6-C7-F8 -62°; C2 on C3 axial; C7 on C6 equatorial, 0.124

**O=C[C@@H]1CC[C@H](c2ccc([N+](=O)[O-])cc2)CC1**

- 1: O1-C2-C3-C4 -3°; C5-C6-C7-C8 -60°; C9-C10-N11-O12 -180°; C2 on C3 axial; C7 on C6 equatorial, 0.000
- 2: O1-C2-C3-C4 -118°; C5-C6-C7-C8 118°; C9-C10-N11-O12 179°; C2 on C3 axial; C7 on C6 equatorial, 0.128
- 3: O1-C2-C3-C4 117°; C5-C6-C7-C8 -61°; C9-C10-N11-O12 -180°, 0.254
- 4: O1-C2-C3-C4 11°; C5-C6-C7-C8 122°; C9-C10-N11-O12 180°, 0.263
- 5: O1-C2-C3-C4 7°; C5-C6-C7-C8 149°; C9-C10-N11-O12 -180°, 0.265

**O=C[C@@H]1CC[C@@H](c2ccc([N+](=O)[O-])cc2)CC1**

- 1: O1-C2-C3-C4 0°; C5-C6-C7-C8 62°; C9-C10-N11-O12 180°; C2 on C3 equatorial; C7 on C6 equatorial, 0.000
- 2: O1-C2-C3-C4 -120°; C5-C6-C7-C8 -117°; C9-C10-N11-O12 180°; C2 on C3 equatorial; C7 on C6 equatorial, 0.023
- 3: O1-C2-C3-C4 121°; C5-C6-C7-C8 -112°; C9-C10-N11-O12 -179°, 0.237
- 4: O1-C2-C3-C4 -12°; C5-C6-C7-C8 -91°; C9-C10-N11-O12 0°, 0.253